**Isomers, computed (gas phase, 298.15 K)**

C9H9NO3 (±0.2 kcal/mol):

| isomer | enthalpy above the lowest of these (kcal/mol) |
| --- | --- |
| C[C@H]1C(=O)NC(=O)[C@H]1c1ccco1 | 0.9 |
| C[C@H]1C(=O)NC(=O)[C@@H]1c1ccco1 | 0.0 |

C12H17NO (±0.2 kcal/mol):

| isomer | enthalpy above the lowest of these (kcal/mol) |
| --- | --- |
| CCC/C(=N/Cc1ccccc1)OC | 4.6 |
| CCC/C(=N\Cc1ccccc1)OC | 0.0 |

C15H12ClN (±0.7 kcal/mol):

| isomer | enthalpy above the lowest of these (kcal/mol) |
| --- | --- |
| Clc1ccc(CC=C=Cc2ccncc2)cc1 | 35.2 |
| C=C(/C=C/c1ccncc1)c1ccc(Cl)cc1 | 19.7 |
| Clc1ccc(/C=C/C=N/c2ccccc2)cc1 | 15.0 |
| N#C[C@H](Cc1ccccc1)c1ccc(Cl)cc1 | 0.3 |
| N#Cc1ccc([C@H](CCl)c2ccccc2)cc1 | 0.1 |
| N#C[C@H](Cc1ccc(Cl)cc1)c1ccccc1 | 0.0 |